Calculated positions (Å) and forces (kJ/mol/Å, ±0.9), one bond to hydrogen stretched or pressed. Atoms in the order of the SMILES, hydrogens last

molecule	bond	relaxed length (Å)	length (Å)	force on H, away from its neighbour (kJ/mol/Å)	energy above the relaxed shape (kJ/mol)
C=C(O)/C=C/OC	C4–H11	1.079	1.186	-273.8	16.3
CN(C)c1cc([C@H]2CO2)no1	C3–H15	1.096	1.008	349.5	14.2
NC(=O)C[C@H](CC(=O)O)N=O	N1–H13	1.004	0.883	803.3	42.5

**C=C(O)/C=C/OC**

C1: at (-0.283, 1.184, 2.283); force (0.7, -0.6, -1.8)
C2: at (0.485, 0.580, 1.365); force (-12.7, 4.5, 3.8)
O3: at (1.831, 0.398, 1.524); force (0.9, -0.3, -0.3)
C4: at (-0.025, 0.057, 0.109); force (-245.7, 29.2, -37.1)
C5: at (0.778, -0.537, -0.786); force (-12.1, -0.4, -4.4)
O6: at (0.422, -1.056, -1.978); force (-0.2, -0.6, -1.7)
C7: at (-0.950, -0.961, -2.311); force (0.1, -0.1, -3.3)
H8: at (0.130, 1.562, 3.207); force (0.8, 0.2, 1.1)
H9: at (-1.340, 1.304, 2.107); force (0.7, -0.5, 0.0)
H10: at (2.086, 0.772, 2.371); force (-0.9, -0.9, -1.9)
H11: at (-1.189, 0.188, -0.077); force (268.5, -29.5, 44.7)
H12: at (1.836, -0.650, -0.607); force (-0.4, 1.0, 1.7)
H13: at (-1.058, -1.420, -3.287); force (0.8, -0.2, -0.7)
H14: at (-1.563, -1.494, -1.582); force (-0.6, 0.4, 0.0)
H15: at (-1.266, 0.083, -2.355); force (0.0, -2.1, -0.2)

**CN(C)c1cc([C@H]2CO2)no1**

C1: at (-1.757, -1.788, 1.877); force (1.0, 0.3, 1.7)
N2: at (-1.299, -0.493, 1.399); force (-4.6, -5.8, -13.7)
C3: at (-0.880, 0.437, 2.426); force (-287.3, 90.8, -126.6)
C4: at (-0.546, -0.473, 0.262); force (-4.7, -1.3, 5.4)
C5: at (0.397, 0.397, -0.209); force (0.0, 2.1, 0.7)
C6: at (0.711, -0.138, -1.482); force (2.9, 1.0, -1.9)
C7: at (1.658, 0.394, -2.477); force (1.1, -3.1, 0.1)
C8: at (1.752, 1.835, -2.717); force (-1.1, 3.3, -0.4)
O9: at (2.744, 1.159, -1.946); force (0.2, 0.0, 0.4)
N10: at (0.050, -1.233, -1.756); force (-0.4, -1.2, -1.2)
O11: at (-0.769, -1.452, -0.630); force (0.4, 1.7, 0.9)
H12: at (-2.532, -1.622, 2.621); force (-0.7, 0.1, 0.4)
H13: at (-2.176, -2.357, 1.056); force (0.1, -0.7, -1.1)
H14: at (-0.947, -2.366, 2.333); force (-0.3, -0.5, -0.1)
H15: at (0.001, 0.178, 2.841); force (305.8, -91.9, 142.2)
H16: at (-1.641, 0.463, 3.202); force (-4.8, 3.3, -3.9)
H17: at (-0.789, 1.434, 2.001); force (-6.9, 3.5, -1.9)
H18: at (0.832, 1.251, 0.275); force (-0.6, -0.7, -1.2)
H19: at (1.922, -0.289, -3.274); force (-0.9, 0.6, 0.7)
H20: at (2.084, 2.189, -3.685); force (-0.6, -0.6, 0.8)
H21: at (1.109, 2.500, -2.154); force (1.3, -0.9, -1.1)

**NC(=O)C[C@H](CC(=O)O)N=O**

N1: at (-2.414, 0.193, 0.234); force (648.1, -231.6, 371.7)
C2: at (-1.533, 1.148, 0.621); force (13.5, -6.6, 9.1)
O3: at (-1.736, 2.341, 0.499); force (-3.4, -3.8, -2.1)
C4: at (-0.241, 0.620, 1.218); force (0.2, 3.5, 1.4)
C5: at (0.895, 0.731, 0.201); force (0.7, -2.0, 0.4)
C6: at (0.672, -0.029, -1.107); force (2.1, 1.1, -0.7)
C7: at (0.476, -1.509, -0.909); force (2.6, -1.8, -0.5)
O8: at (-0.452, -2.015, -0.322); force (-2.7, -0.6, 0.9)
O9: at (1.446, -2.235, -1.477); force (0.0, 3.6, -0.2)
N10: at (2.090, 0.126, 0.861); force (3.1, 4.2, 1.5)
O11: at (2.858, 0.944, 1.303); force (-3.7, -3.4, -2.2)
H12: at (-2.113, -0.765, 0.165); force (5.1, 2.7, 5.2)
H13: at (-3.141, 0.458, -0.191); force (-664.7, 236.5, -384.2)
H14: at (0.005, 1.250, 2.071); force (0.6, -0.1, 0.0)
H15: at (-0.345, -0.411, 1.552); force (-0.3, -0.4, -0.3)
H16: at (1.099, 1.780, -0.010); force (0.3, 0.7, 0.1)
H17: at (-0.226, 0.361, -1.587); force (-1.0, 0.7, -0.5)
H18: at (1.516, 0.136, -1.772); force (0.3, -0.3, -0.1)
H19: at (1.245, -3.162, -1.295); force (-0.6, -2.4, 0.6)